Calculated effects of one substituent (gas phase, 298.15 K, machine-learned potential, ±0.6 kcal/mol):

**Bond dissociation enthalpy**

substituent: molecule; product; bond dissociation enthalpy (kcal/mol)
- cyclopropyl: C=CC(NC(=O)c1ccccc1)C1CC1; C=CC(NC(=O)c1[c]cccc1)C1CC1 + [H]; 110.6
- chloro: C=CC(Cl)NC(=O)c1ccccc1; C=CC(Cl)NC(=O)c1[c]cccc1 + [H]; 110.6
- ethynyl: C#CC(C=C)NC(=O)c1ccccc1; C#CC(C=C)NC(=O)c1[c]cccc1 + [H]; 110.9
- carboxy: C=CC(NC(=O)c1ccccc1)C(=O)O; C=CC(NC(=O)c1[c]cccc1)C(=O)O + [H]; 111.0
- acetyl: C=CC(NC(=O)c1ccccc1)C(C)=O; C=CC(NC(=O)c1[c]cccc1)C(C)=O + [H]; 111.3

- isopropyl: CC(C)c1nc2ccc(N(C)C)cc2[nH]1; CC(C)c1nc2ccc(N(C)C)[c]c2[nH]1 + [H]; 112.4
- acetyl: CC(=O)c1nc2ccc(N(C)C)cc2[nH]1; CC(=O)c1nc2ccc(N(C)C)[c]c2[nH]1 + [H]; 112.9
- cyano: CN(C)c1ccc2nc(C#N)[nH]c2c1; CN(C)c1[c]c2[nH]c(C#N)nc2cc1 + [H]; 113.1
- methylsulfonyl: CN(C)c1ccc2nc(S(C)(=O)=O)[nH]c2c1; CN(C)c1[c]c2[nH]c(S(C)(=O)=O)nc2cc1 + [H]; 113.1
- carboxy: CN(C)c1ccc2nc(C(=O)O)[nH]c2c1; CN(C)c1[c]c2[nH]c(C(=O)O)nc2cc1 + [H]; 113.2

**Deprotonation enthalpy**

substituent: molecule; product; deprotonation enthalpy (kcal/mol)
- carboxy: O=C(O)N(C(=O)O)c1ccco1; O=C([O-])N(C(=O)O)c1ccco1; 313.2
- trifluoromethoxy: O=C(O)N(OC(F)(F)F)c1ccco1; O=C([O-])N(OC(F)(F)F)c1ccco1; 323.1
- carbamoyl: NC(=O)N(C(=O)O)c1ccco1; NC(=O)N(C(=O)[O-])c1ccco1; 326.2
- fluoro: O=C(O)N(F)c1ccco1; O=C([O-])N(F)c1ccco1; 327.0
- H: O=C(O)Nc1ccco1; O=C([O-])Nc1ccco1; 335.8